## Tautomeric equilibria, computed (gas phase, 298.15 K, machine-learned potential, ±0.5 kcal/mol)

tautomer A: tautomer B; ΔH (A to B) (kcal/mol); ΔG (A to B) (kcal/mol)
- OC(CS)=NCF: O=C(CS)NCF; -13.8; -13.8
- OC(C=S)NCF: O=C(CS)NCF; -28.4; -28.9
- OC(=CS)NCF: O=C(CS)NCF; -17.2; -17.7
- C=CC1(C)CNC(C=C=O)CSC1Cl: C=CC1(C)CNC(C#CO)CSC1Cl; 30.0; 28.9
- N=C(O)C1COC(Cc2ccccc2)C1: NC(=O)C1COC(Cc2ccccc2)C1; -13.5; -13.2
- NC(O)=C1COC(Cc2ccccc2)C1: NC(=O)C1COC(Cc2ccccc2)C1; -25.4; -24.3
- C#CC(=N)C(O)OCC#N: C#CC(N)C(=O)OCC#N; -13.6; -14.0
- C#CC(N)=C(O)OCC#N: C#CC(N)C(=O)OCC#N; -17.0; -17.0
- N#CCNC(O)C(=N)F: N#CCNC(=O)C(N)F; -18.0; -18.4
- N#CCN=C(O)C(N)F: N#CCNC(=O)C(N)F; -13.0; -14.2
- N#CCNC(O)=C(N)F: N#CCNC(=O)C(N)F; -27.6; -27.7
- C=C(O)OCC(O)CF: CC(=O)OCC(O)CF; -26.9; -26.9
- OC1=CC(C2CC2)CCN1C(F)(F)F: O=C1CC(C2CC2)CCN1C(F)(F)F; -19.9; -19.9
- OC(O)=C1N=c2ccc(Cl)cc2=N1: O=C(O)c1nc2ccc(Cl)cc2[nH]1; -26.7; -26.8
- O=C(O)c1nc2cc(Cl)ccc2[nH]1: O=C(O)c1nc2ccc(Cl)cc2[nH]1; -0.1; -0.1
- O=C(O)C1N=c2ccc(Cl)cc2=N1: O=C(O)c1nc2ccc(Cl)cc2[nH]1; -36.9; -36.3